## Computed conformers (gas phase, atoms numbered as in the SMILES, hydrogens last, machine-learned potential, ±0.1 kcal/mol)

### C[C@@H](C/C=C/[C@H]1C[C@@H]2CC[C@@H](CCO)[C@H]2CN1)N(N)c1nnon1

conformer: shape | energy above the lowest (kcal/mol)
- 1: C1-C2-C3-C4 -172°; C2-C3-C4-C5 16°; C4-C5-C6-C7 11°; C10-C11-C12-C13 -161°; C11-C12-C13-O14 -171°; C5 on C6 axial; C9 on C8 equatorial; C11 on C15 equatorial; hydrogen bond O14-H···N21 2.24 Å; hydrogen bond N19-H···O14 2.11 Å | 0.00
- 2: C1-C2-C3-C4 71°; C2-C3-C4-C5 108°; C4-C5-C6-C7 95°; C10-C11-C12-C13 -67°; C11-C12-C13-O14 -179°; C5 on C6 axial; C9 on C8 equatorial; C11 on C15 equatorial | 2.73
- 3: C1-C2-C3-C4 65°; C2-C3-C4-C5 120°; C4-C5-C6-C7 10°; C10-C11-C12-C13 -66°; C11-C12-C13-O14 -64°; C5 on C6 axial; C9 on C8 equatorial; C11 on C15 equatorial | 3.28
- 4: C1-C2-C3-C4 -176°; C2-C3-C4-C5 114°; C4-C5-C6-C7 118°; C10-C11-C12-C13 -64°; C11-C12-C13-O14 -65°; C5 on C6 axial; C9 on C8 equatorial; C11 on C15 equatorial | 5.30
- 5: C1-C2-C3-C4 -66°; C2-C3-C4-C5 119°; C4-C5-C6-C7 118°; C10-C11-C12-C13 -62°; C11-C12-C13-O14 -60° | 7.69

### C[C@@H](C/C=C\[C@@H]1C[C@@H]2CC[C@H](CCO)[C@@H]2CN1)N(N)c1nnon1

- 1: C1-C2-C3-C4 -57°; C2-C3-C4-C5 -101°; C4-C5-C6-C7 98°; C10-C11-C12-C13 156°; C11-C12-C13-O14 -174°; hydrogen bond O14-H···N22 2.17 Å | 0.00
- 2: C1-C2-C3-C4 -65°; C2-C3-C4-C5 106°; C4-C5-C6-C7 -122°; C10-C11-C12-C13 177°; C11-C12-C13-O14 -64° | 0.20
- 3: C1-C2-C3-C4 -67°; C2-C3-C4-C5 125°; C4-C5-C6-C7 78°; C10-C11-C12-C13 174°; C11-C12-C13-O14 -62° | 1.50
- 4: C1-C2-C3-C4 175°; C2-C3-C4-C5 100°; C4-C5-C6-C7 81°; C10-C11-C12-C13 67°; C11-C12-C13-O14 176° | 2.88
- 5: C1-C2-C3-C4 69°; C2-C3-C4-C5 -103°; C4-C5-C6-C7 -97°; C10-C11-C12-C13 63°; C11-C12-C13-O14 58° | 3.31

### NS(=O)(=O)c1onc(F)c1C(=O)Nc1ccc2c[nH]cc2c1

- 1: H23-N1-S2-O3 37°; N1-S2-C5-O6 131°; C8-C10-C11-O12 -165°; C10-C11-N13-C14 -179°; C11-N13-C14-C15 177°; hydrogen bond N1-H···O12 1.93 Å | 0.00
- 2: H23-N1-S2-O3 -169°; N1-S2-C5-O6 -131°; C8-C10-C11-O12 166°; C10-C11-N13-C14 177°; C11-N13-C14-C15 32°; hydrogen bond N1-H···O12 1.92 Å | 1.09
- 3: H23-N1-S2-O3 -165°; N1-S2-C5-O6 125°; C8-C10-C11-O12 -170°; C10-C11-N13-C14 -179°; C11-N13-C14-C15 174°; hydrogen bond N1-H···O12 2.13 Å | 2.08
- 4: H23-N1-S2-O3 -43°; N1-S2-C5-O6 122°; C8-C10-C11-O12 -29°; C10-C11-N13-C14 175°; C11-N13-C14-C15 -177°; hydrogen bond N13-H···O3 2.03 Å | 2.61
- 5: H23-N1-S2-O3 142°; N1-S2-C5-O6 123°; C8-C10-C11-O12 -31°; C10-C11-N13-C14 173°; C11-N13-C14-C15 -175°; hydrogen bond N13-H···O3 2.04 Å | 3.37

### C/[N+]([O-])=C\CO

- 1: N2-C4-C5-O6 68°; C4-C5-O6-H13 53° | 0.00
- 2: N2-C4-C5-O6 104°; C4-C5-O6-H13 -50° | 1.36

### CSCC(=O)O/N=C/c1ccc(F)cc1

- 1: C1-S2-C3-C4 -68°; S2-C3-C4-O5 89°; C3-C4-O6-N7 177°; C4-O6-N7-C8 -172°; N7-C8-C9-C10 -177° | 0.00
- 2: C1-S2-C3-C4 68°; S2-C3-C4-O5 -86°; C3-C4-O6-N7 -173°; C4-O6-N7-C8 -173°; N7-C8-C9-C10 -179° | 0.02
- 3: C1-S2-C3-C4 -67°; S2-C3-C4-O5 98°; C3-C4-O6-N7 -3°; C4-O6-N7-C8 175°; N7-C8-C9-C10 -173° | 0.23
- 4: C1-S2-C3-C4 78°; S2-C3-C4-O5 95°; C3-C4-O6-N7 178°; C4-O6-N7-C8 -178°; N7-C8-C9-C10 3° | 1.20
- 5: C1-S2-C3-C4 -67°; S2-C3-C4-O5 1°; C3-C4-O6-N7 179°; C4-O6-N7-C8 176°; N7-C8-C9-C10 -2° | 1.28

### CSCC(=O)O/N=C\c1ccc(F)cc1

- 1: C1-S2-C3-C4 -69°; S2-C3-C4-O5 97°; C3-C4-O6-N7 -6°; C4-O6-N7-C8 171°; N7-C8-C9-C10 2° | 0.00
- 2: C1-S2-C3-C4 -63°; S2-C3-C4-O5 102°; C3-C4-O6-N7 -178°; C4-O6-N7-C8 -165°; N7-C8-C9-C10 -162° | 0.32
- 3: C1-S2-C3-C4 -65°; S2-C3-C4-O5 100°; C3-C4-O6-N7 -179°; C4-O6-N7-C8 -165°; N7-C8-C9-C10 22° | 0.34